Reaction energies (calculated, isolated molecules, 298.15 K, ±4 kJ/mol):

reaction,type,heat of reaction (kJ/mol)
COC(CS(C)(=O)=O)(OC)c1ccco1 + methane (C) ⇌ CCS(C)(=O)=O + COC(OC)c1ccco1,exchange of groups with methane,15
COC(CS(C)(=O)=O)(OC)c1ccco1 + nitric acid (O[N+](=O)[O-]) ⇌ COC(CS(C)(=O)=O)(OC)c1cc([N+](=O)[O-])co1 + water (O),nitration of the aromatic ring with nitric acid,-107
COC(CS(C)(=O)=O)(OC)c1ccco1 + methane (C) ⇌ COC(CS(C)(=O)=O)OC + 2-methylfuran (Cc1ccco1),exchange of groups with methane,4
COC(CS(C)(=O)=O)(OC)c1ccco1 + chlorine (ClCl) ⇌ COC(OC)(c1ccco1)C(Cl)S(C)(=O)=O + hydrogen chloride (Cl),chlorination of a saturated carbon,-92
COC(CS(C)(=O)=O)(OC)c1ccco1 + chlorine (ClCl) ⇌ COC(CS(=O)(=O)CCl)(OC)c1ccco1 + hydrogen chloride (Cl),chlorination of a saturated carbon,-96
COC(CS(C)(=O)=O)(OC)c1ccco1 + nitric acid (O[N+](=O)[O-]) ⇌ COC(CS(C)(=O)=O)(OC)c1ccc([N+](=O)[O-])o1 + water (O),nitration of the aromatic ring with nitric acid,-109
COC(CS(C)(=O)=O)(OC)c1ccco1 + chlorine (ClCl) ⇌ COC(CS(C)(=O)=O)(OC)c1ccc(Cl)o1 + hydrogen chloride (Cl),chlorination of the aromatic ring,-111
COC(CS(C)(=O)=O)(OC)c1ccco1 + chlorine (ClCl) ⇌ COC(CS(C)(=O)=O)(OC)c1cc(Cl)co1 + hydrogen chloride (Cl),chlorination of the aromatic ring,-106